Conformers of FC(F)(F)OC#C[C@@H]1CC[C@@H]2CCC[C@H]21, calculated (gas phase, atoms numbered as in the SMILES, hydrogens last, ±0.1 kcal/mol):

{"conformer": "1", "shape": "F1-C2-O5-C6 61°", "energy_above_the_lowest_kcal_per_mol": 0.00}
{"conformer": "2", "shape": "F1-C2-O5-C6 61°", "energy_above_the_lowest_kcal_per_mol": 0.00}
{"conformer": "3", "shape": "F1-C2-O5-C6 -59°", "energy_above_the_lowest_kcal_per_mol": 0.01}
{"conformer": "4", "shape": "F1-C2-O5-C6 60°", "energy_above_the_lowest_kcal_per_mol": 0.02}
{"conformer": "5", "shape": "F1-C2-O5-C6 -61°", "energy_above_the_lowest_kcal_per_mol": 0.04}